## Electron affinities of radicals, computed (isolated molecules, 298.15 K, ±0.4 kcal/mol)

radical	anion	electron affinity (kcal/mol)
[NH]C(CO)CS	[NH-]C(CO)CS	38.3
NC(C[O])CS	NC(C[O-])CS	50.8
N#C[CH]NS(=O)(=O)CF	N#C[CH-]NS(=O)(=O)CF	52.8
NC(CO)C[S]	NC(CO)C[S-]	55.7
N#CCNS(=O)(=O)[CH]F	N#CCNS(=O)(=O)[CH-]F	56.7
Fc1cnsc1[S]	Fc1cnsc1[S-]	67.9
N#CC[N]S(=O)(=O)CF	N#CC[N-]S(=O)(=O)CF	90.8